Computed conformers of FC(F)[C@H]1C=C[C@@H](C2CC2)C=C1 (isolated molecules, atoms numbered as in the SMILES, hydrogens last, ±0.4 kJ/mol):

conformer,shape,ΔE (kJ/mol)
1,F1-C2-C4-C5 176°; C6-C7-C8-C9 -153°,0.00
2,F1-C2-C4-C5 178°; C6-C7-C8-C9 156°,4.73
3,F1-C2-C4-C5 -58°; C6-C7-C8-C9 -82°,4.78
4,F1-C2-C4-C5 60°; C6-C7-C8-C9 -26°,8.87